Electron affinities of radicals, computed (isolated molecules, 298.15 K, machine-learned potential, ±0.4 kcal/mol)

{"radical": "C=CCC=NC[NH]", "anion": "C=CCC=NC[NH-]", "electron_affinity_kcal_per_mol": 23.7}
{"radical": "C=CCC=NC[N]C(C)=O", "anion": "C=CCC=NC[N-]C(C)=O", "electron_affinity_kcal_per_mol": 65.1}
{"radical": "[CH2]C(=O)NCN=CCC=C", "anion": "C=CCC=NCNC([CH2-])=O", "electron_affinity_kcal_per_mol": 40.5}
{"radical": "C=CCC=NC[O]", "anion": "C=CCC=NC[O-]", "electron_affinity_kcal_per_mol": 53.2}
{"radical": "C=CCN=Cc1ccc([NH])cc1", "anion": "C=CCN=Cc1ccc([NH-])cc1", "electron_affinity_kcal_per_mol": 49.0}
{"radical": "C=N[CH]C(=O)O", "anion": "C=N[CH-]C(=O)O", "electron_affinity_kcal_per_mol": 48.4}
{"radical": "C=NCC([O])=O", "anion": "C=NCC(=O)[O-]", "electron_affinity_kcal_per_mol": 83.3}